A distorted molecule, calculated positions (bohr) and forces (hartree/bohr, ±0.00018). Atoms in the order of the SMILES, hydrogens last

O=C(Cc1cccs1)SCO

Energy above the relaxed shape: 0.0102 hartree

atom x y z Fx Fy Fz
O1 -0.472 -1.879 -3.592 0.0337 -0.0252 -0.0507
C2 -1.433 -0.984 -1.811 -0.0425 0.0324 0.0454
C3 -1.684 1.861 -1.372 0.0211 0.0051 -0.0118
C4 0.578 2.753 0.105 -0.0034 0.0018 0.0069
C5 0.686 3.382 2.633 -0.0455 -0.0121 -0.0127
C6 3.035 4.060 3.434 0.0669 0.0183 0.0287
C7 4.892 3.914 1.557 -0.0166 0.0027 0.0107
S8 3.507 2.990 -1.185 0.0062 -0.0029 -0.0138
S9 -2.964 -2.770 0.544 -0.0057 0.0006 0.0069
C10 -2.098 -5.865 -0.604 0.0152 0.0037 -0.0222
O11 -3.132 -6.520 -2.978 0.0066 0.0103 0.0069
H12 -3.374 2.373 -0.360 -0.0069 -0.0029 0.0044
H13 -1.712 2.801 -3.235 -0.0014 -0.0064 0.0068
H14 -0.993 3.294 3.818 0.0052 0.0019 -0.0019
H15 3.541 4.678 5.390 -0.0084 -0.0078 -0.0210
H16 6.898 4.349 1.587 -0.0078 -0.0011 0.0034
H17 -2.722 -7.192 0.782 -0.0039 -0.0084 0.0074
H18 -0.018 -5.820 -0.721 -0.0073 -0.0038 0.0029
H19 -2.271 -5.406 -4.159 -0.0056 -0.0062 0.0036